Calculated bond lengths and angles (gas phase, atoms numbered as in the SMILES, hydrogens last)

CC/C=C/N(C)CS

| bond | length (Å) |
| --- | --- |
| C1-C2 | 1.527 |
| C2-C3 | 1.498 |
| C3=C4 | 1.339 |
| C4-N5 | 1.394 |
| N5-C6 | 1.446 |
| N5-C7 | 1.432 |
| C7-S8 | 1.843 |

| angle | value (degrees) |
| --- | --- |
| C1-C2-C3 | 112.5 |
| C2-C3-C4 | 122.7 |
| C3-C4-N5 | 127.2 |
| C4-N5-C6 | 116.8 |
| C4-N5-C7 | 114.8 |
| C6-N5-C7 | 115.4 |
| N5-C7-S8 | 116.2 |

CC/C=C\N(C)CS

| bond | length (Å) |
| --- | --- |
| C1-C2 | 1.525 |
| C2-C3 | 1.498 |
| C3=C4 | 1.338 |
| C4-N5 | 1.411 |
| N5-C6 | 1.454 |
| N5-C7 | 1.438 |
| C7-S8 | 1.844 |

| angle | value (degrees) |
| --- | --- |
| C1-C2-C3 | 111.6 |
| C2-C3-C4 | 126.1 |
| C3-C4-N5 | 125.1 |
| C4-N5-C6 | 113.1 |
| C4-N5-C7 | 115.4 |
| C6-N5-C7 | 113.3 |
| N5-C7-S8 | 116.2 |

CC/C=C/N(C)CS(C)(=O)=O

| bond | length (Å) |
| --- | --- |
| C1-C2 | 1.527 |
| C2-C3 | 1.498 |
| C3=C4 | 1.340 |
| C4-N5 | 1.389 |
| N5-C6 | 1.448 |
| N5-C7 | 1.423 |
| C7-S8 | 1.810 |
| S8-C9 | 1.767 |
| S8=O10 | 1.435 |
| S8=O11 | 1.436 |

| angle | value (degrees) |
| --- | --- |
| C1-C2-C3 | 112.2 |
| C2-C3-C4 | 122.6 |
| C3-C4-N5 | 126.8 |
| C4-N5-C6 | 118.2 |
| C4-N5-C7 | 117.8 |
| C6-N5-C7 | 118.4 |
| N5-C7-S8 | 116.2 |
| C7-S8-C9 | 104.6 |
| C7-S8-O10 | 106.9 |
| C7-S8-O11 | 107.8 |
| C9-S8-O10 | 108.6 |
| C9-S8-O11 | 107.6 |
| O10-S8-O11 | 120.2 |

CC/C=C\N(C)CS(C)(=O)=O

| bond | length (Å) |
| --- | --- |
| C1-C2 | 1.528 |
| C2-C3 | 1.501 |
| C3=C4 | 1.344 |
| C4-N5 | 1.389 |
| N5-C6 | 1.449 |
| N5-C7 | 1.420 |
| C7-S8 | 1.809 |
| S8-C9 | 1.767 |
| S8=O10 | 1.436 |
| S8=O11 | 1.435 |

| angle | value (degrees) |
| --- | --- |
| C1-C2-C3 | 112.6 |
| C2-C3-C4 | 130.9 |
| C3-C4-N5 | 131.0 |
| C4-N5-C6 | 122.9 |
| C4-N5-C7 | 117.8 |
| C6-N5-C7 | 117.8 |
| N5-C7-S8 | 115.0 |
| C7-S8-C9 | 104.0 |
| C7-S8-O10 | 107.7 |
| C7-S8-O11 | 107.3 |
| C9-S8-O10 | 107.8 |
| C9-S8-O11 | 108.6 |
| O10-S8-O11 | 120.2 |

CC/C=C/N(C)CSC

| bond | length (Å) |
| --- | --- |
| C1-C2 | 1.527 |
| C2-C3 | 1.498 |
| C3=C4 | 1.340 |
| C4-N5 | 1.389 |
| N5-C6 | 1.444 |
| N5-C7 | 1.435 |
| C7-S8 | 1.827 |
| S8-C9 | 1.803 |

| angle | value (degrees) |
| --- | --- |
| C1-C2-C3 | 112.4 |
| C2-C3-C4 | 122.6 |
| C3-C4-N5 | 127.2 |
| C4-N5-C6 | 117.2 |
| C4-N5-C7 | 117.0 |
| C6-N5-C7 | 115.7 |
| N5-C7-S8 | 117.4 |
| C7-S8-C9 | 100.2 |

CC/C=C\N(C)CSC

| bond | length (Å) |
| --- | --- |
| C1-C2 | 1.529 |
| C2-C3 | 1.502 |
| C3=C4 | 1.345 |
| C4-N5 | 1.388 |
| N5-C6 | 1.445 |
| N5-C7 | 1.434 |
| C7-S8 | 1.827 |
| S8-C9 | 1.803 |

| angle | value (degrees) |
| --- | --- |
| C1-C2-C3 | 112.6 |
| C2-C3-C4 | 131.6 |
| C3-C4-N5 | 132.0 |
| C4-N5-C6 | 121.5 |
| C4-N5-C7 | 117.1 |
| C6-N5-C7 | 115.1 |
| N5-C7-S8 | 116.9 |
| C7-S8-C9 | 99.6 |